Isomers, calculated (isolated molecules, 298.15 K):

C7H13NO2S (±2 kJ/mol):

isomer: relative enthalpy (kJ/mol)
COC(=O)N1CCC(S)CC1: 0
COC(CCC#N)(OC)SC: 152
CC(C)/N=C/C=C/S(C)(=O)=O: 168
C#CCNS(=O)(=O)CC(C)C: 237
CC(C)[C@@H]1CCS[C@@H]1[N+](=O)[O-]: 273

C15H11N5O3S (±4 kJ/mol):

O=C(Nc1cccc(C(=O)Oc2cccnn2)c1)Nc1cscn1: 0
O=Cc1c(CSc2cccnc2)nnc2cnc(/C=N/O)c(O)c12: 272

C9H13N3O (±1 kJ/mol):

C[C@@H]1CC[C@@H](C(N)=O)c2[nH]cnc21: 0
C[C@@H]1CC[C@H](C(N)=O)c2[nH]cnc21: 2

C2H6BrNOSi (±1.2 kJ/mol):

NC(=O)C[SiH2]Br: 0
NC(=O)[SiH2]CBr: 153

C8H11NO (±0.8 kJ/mol):

N#CC[C@@H]1CC[C@H]1[C@H]1CO1: 0
N#CC[C@@H]1CC[C@H]1[C@@H]1CO1: 2
N#CC[C@@H]1CC[C@@H]1[C@@H]1CO1: 4
N#CC[C@@H]1CC[C@@H]1[C@H]1CO1: 8

C15H19N5O2 (±1.3 kJ/mol):

CC(C)(C)c1cccc(CO)c1C(=O)/C=C/n1nnc(N)n1: 0
CC(C)(C)c1cccc(CO)c1C(=O)/C=C\n1nnc(N)n1: 24

C13H10O2 (±3 kJ/mol):

C=Cc1cccc2ccc(C(=O)O)cc12: 0
C#CCc1ccc(Oc2ccccc2)o1: 319
C(#Cc1ccco1)COc1ccccc1: 320

C13H26N4O (±3 kJ/mol):

NCCC(=O)N[C@@H]1CN[C@@H]2CCCNCC[C@H]2C1: 0
CN[C@@]12CCNCC[C@@]1(CN(C)C)N[C@H](C=O)C2: 167
CO[C@@H]1CC[C@]1(N)CN[C@@]12CCNC[C@@H]1NCC2: 174